Conformers (calculated, isolated molecules, atoms numbered as in the SMILES, hydrogens last, from a machine-learned potential, ±0.1 kcal/mol)

**N#Cc1ccc([C@@H]2C(=O)NC(=O)[C@H]2Cl)cc1**

conformer: shape, energy above the lowest (kcal/mol)
- 1: C5-C6-C7-C8 31°, 0.00
- 2: C5-C6-C7-C8 -49°, 0.45

**NC(=O)[C@@H]1C(=O)NC(=O)[C@@H]1S**

- 1: H12-N1-C2-O3 -179°; N1-C2-C4-C5 -20°; C8-C10-S11-H17 -173°; hydrogen bond N1-H···O6 1.99 Å, 0.00
- 2: H12-N1-C2-O3 -175°; N1-C2-C4-C5 -27°; C8-C10-S11-H17 33°; hydrogen bond N1-H···O6 2.01 Å, 0.53
- 3: H12-N1-C2-O3 -9°; N1-C2-C4-C5 -101°; C8-C10-S11-H17 -61°, 2.53

**NC(=O)[C@@H]1C(=O)NC(=O)[C@H]1S**

- 1: H12-N1-C2-O3 -8°; N1-C2-C4-C5 -51°; C8-C10-S11-H17 -53°; hydrogen bond N1-H···O6 2.14 Å, 0.00
- 2: H12-N1-C2-O3 -5°; N1-C2-C4-C5 -39°; C8-C10-S11-H17 -176°; hydrogen bond N1-H···O6 2.07 Å, 0.35
- 3: H12-N1-C2-O3 -8°; N1-C2-C4-C5 -54°; C8-C10-S11-H17 56°; hydrogen bond N1-H···O6 2.16 Å, 1.24